Enthalpies of homolysis (computed, isolated molecules, 298.15 K, machine-learned potential, ±2 kJ/mol):

**CC(=O)CCCN**

| bond | radicals formed | enthalpy of homolysis (kJ/mol) |
| --- | --- | --- |
| C-H | CC(=O)C[CH]CN + [H] | 420.4 |
| N-H | CC(=O)CCC[NH] + [H] | 417.2 |
| C-H | [CH2]C(=O)CCCN + [H] | 407.7 |
| C-H | CC(=O)[CH]CCN + [H] | 388.1 |
| C-H | CC(=O)CC[CH]N + [H] | 384.5 |
| C-N | [CH2]CCC(C)=O + [NH2] | 363.9 |
| C-C | [CH2]C(C)=O + [CH2]CN | 358.2 |
| C-C | [CH3] + NCCC[C]=O | 356.3 |
| C-C | C[C]=O + [CH2]CCN | 356.2 |
| C-C | [CH2]CC(C)=O + [CH2]N | 349.2 |

**CC(=O)CCCNC(C)=O**

| bond | radicals formed | enthalpy of homolysis (kJ/mol) |
| --- | --- | --- |
| N-H | CC(=O)CCC[N]C(C)=O + [H] | 449.3 |
| C-H | CC(=O)C[CH]CNC(C)=O + [H] | 415.0 |
| C-H | [CH2]C(=O)NCCCC(C)=O + [H] | 411.8 |
| C-N | [CH2]CCC(C)=O + CC([NH])=O | 411.1 |
| C-N | CC(=O)CCC[NH] + C[C]=O | 407.7 |
| C-H | [CH2]C(=O)CCCNC(C)=O + [H] | 404.8 |
| C-H | CC(=O)CC[CH]NC(C)=O + [H] | 386.0 |
| C-H | CC(=O)[CH]CCNC(C)=O + [H] | 380.9 |
| C-C | CC(=O)CCCN[C]=O + [CH3] | 370.3 |
| C-C | [CH2]C(C)=O + [CH2]CNC(C)=O | 364.7 |
| C-C | [CH3] + CC(=O)NCCC[C]=O | 360.3 |
| C-C | C[C]=O + [CH2]CCNC(C)=O | 360.2 |
| C-C | [CH2]CC(C)=O + [CH2]NC(C)=O | 358.6 |

**CC(=O)CCCS(C)(=O)=O**

| bond | radicals formed | enthalpy of homolysis (kJ/mol) |
| --- | --- | --- |
| C-H | [CH2]S(=O)(=O)CCCC(C)=O + [H] | 437.6 |
| C-H | CC(=O)CC[CH]S(C)(=O)=O + [H] | 419.7 |
| C-H | [CH2]C(=O)CCCS(C)(=O)=O + [H] | 407.3 |
| C-H | CC(=O)C[CH]CS(C)(=O)=O + [H] | 406.0 |
| C-C | [CH2]CC(C)=O + [CH2]S(C)(=O)=O | 397.9 |
| C-H | CC(=O)[CH]CCS(C)(=O)=O + [H] | 387.9 |
| C-C | [CH3] + CS(=O)(=O)CCC[C]=O | 363.0 |
| C-C | C[C]=O + [CH2]CCS(C)(=O)=O | 361.7 |
| C-C | [CH2]C(C)=O + [CH2]CS(C)(=O)=O | 358.6 |
| C-S | [CH2]CCC(C)=O + C[S](=O)=O | 312.6 |
| C-S | CC(=O)CCC[S](=O)=O + [CH3] | 301.0 |